Isomers (computed, gas phase, 298.15 K, ±0.011 eV):

C10H15BN2O3

isomer: enthalpy above the lowest of these (eV)
OB(O)[C@@H]1CCC[C@@H]1COc1ccnnc1: 0.000
OB(O)[C@@H]1CCC[C@H]1COc1ccnnc1: 0.044

C8H12Si

C#C[C@@H]1C=CCC[C@@H]1[SiH3]: 0.000
C#C[C@@H]1C=CCC[C@H]1[SiH3]: 0.003

C15H23N

CN(C)C/C=C/c1cccc(C(C)(C)C)c1: 0.000
CN(C)C/C=C\c1cccc(C(C)(C)C)c1: 0.062

C12H16O2S

CC(C)c1cccc(/C=C/S(C)(=O)=O)c1: 0.000
CC(C)c1cccc(/C=C\S(C)(=O)=O)c1: 0.150